Computed conformers of Br[C@H]1CO[C@@H](/N=N/[C@H]2CCCCCO2)C1 (gas phase, atoms numbered as in the SMILES, hydrogens last, ±0.004 eV)

conformer: shape | relative energy (eV)
1: O4-C5-N6-N7 -139°; N6-N7-C8-C9 93° | 0.000
2: O4-C5-N6-N7 -143°; N6-N7-C8-C9 89° | 0.003
3: O4-C5-N6-N7 -132°; N6-N7-C8-C9 -117° | 0.025
4: O4-C5-N6-N7 10°; N6-N7-C8-C9 -120° | 0.090
5: O4-C5-N6-N7 -175°; N6-N7-C8-C9 109° | 0.172